Enthalpies of isomers (calculated, isolated molecules, 298.15 K):

**C9H10O2S (±0.2 kcal/mol)**

isomer: enthalpy above the lowest of these (kcal/mol)
C=C(/C=C\c1ccco1)[S@](C)=O: 4.0
C=C(/C=C/c1ccco1)[S@](C)=O: 0.0

**C15H19N5O2 (±0.3 kcal/mol)**

C[C@H](c1ccccc1)C1([C@@H](NN)C(=O)c2nnno2)CCC1: 0.0
C[C@H](c1ccccc1)C1([C@H](NN)C(=O)c2nnno2)CCC1: 0.9

**C13H12FN5O3S (±0.3 kcal/mol)**

C#Cc1nc2c(s1)N[C@H](C(=O)Oc1nn[nH]c1[C@H](C)F)C[C@H]2O: 2.5
C#Cc1nc2c(s1)N[C@H](C(=O)Oc1nn[nH]c1[C@H](C)F)C[C@@H]2O: 0.4
C#Cc1nc2c(s1)N[C@H](C(=O)Oc1nn[nH]c1[C@@H](C)F)C[C@H]2O: 1.8
C#Cc1nc2c(s1)N[C@H](C(=O)Oc1nn[nH]c1[C@@H](C)F)C[C@@H]2O: 0.0

**C10H11ClN2O (±0.6 kcal/mol)**

N#C[C@](O)(CCCl)c1ccc(N)cc1: 5.1
N#C[C@](N)(CCCl)Oc1ccccc1: 14.9
N#CCC[C@](N)(O)c1ccc(Cl)cc1: 0.0
COc1ccc([C@](N)(C#N)CCl)cc1: 16.9

**C5H11NO3S (±0.2 kcal/mol)**

COCC/C(=N/O)[S@](C)=O: 0.3
COCC/C(=N\O)[S@](C)=O: 0.0

**C6H11N (±0.17 kcal/mol)**

C=CCC/C=N/C: 0.0
C=CCC/C=N\C: 3.9

**C13H22BrN3O (±0.3 kcal/mol)**

COc1cc(N(C)C)nnc1[C@H](C)C[C@@H](C)CBr: 0.0
COc1cc(N(C)C)nnc1[C@H](C)C[C@H](C)CBr: 0.7

**C4H6ClNO2 (±0.4 kcal/mol)**

C/C=N/OC(=O)CCl: 48.3
N[C@H]1C[C@H](Cl)OC1=O: 6.5
O=C(O)C[N@]1C[C@H]1Cl: 33.4
COC(=O)N1C[C@H]1Cl: 36.3
N=C(Cl)CCC(=O)O: 0.0